# Geometry of Nc1ccc(O[C@H]2CCC[C@@H]3CCO[C@@H]32)cc1[N+](=O)[O-], C14H18N2O4, calculated (gas phase, Å, at the energy minimum)

Rotational constants (GHz): 0.828, 0.160, 0.149

38
Nc1ccc(O[C@H]2CCC[C@@H]3CCO[C@@H]32)cc1[N+](=O)[O-] C14H18N2O4
C 1.11 1.55 -1.67
C -0.83 0.21 1.38
H -1.74 1.44 4.41
H -2.24 -0.45 -0.11
H 3.17 0.24 -0.13
H 3.23 1.60 -2.13
H 2.31 0.43 -3.04
H -4.02 1.22 4.71
H 2.93 -1.90 -3.51
C -3.15 0.76 2.94
H 0.26 0.96 3.07
C 2.82 -0.21 -1.05
H -0.96 0.99 -1.36
C 1.68 -1.18 -0.78
H 3.28 -3.18 -2.35
H 1.91 -1.78 0.11
N -4.50 -0.10 1.04
H 4.58 -0.68 -2.28
C -1.84 1.02 3.42
C 2.42 0.87 -2.05
O -5.53 0.05 1.70
O -4.50 -0.51 -0.11
C -0.72 0.75 2.67
C 3.84 -1.18 -1.65
N -4.21 1.10 3.73
O 1.63 -2.01 -1.93
O 0.35 -0.02 0.74
C 0.30 -0.56 -0.58
H -5.11 0.73 3.47
H 0.86 2.32 -2.40
C -2.08 -0.05 0.88
H -0.43 -1.37 -0.62
C -3.22 0.22 1.65
H 1.21 2.04 -0.70
H 4.37 -1.72 -0.86
C -0.01 0.51 -1.60
C 2.96 -2.15 -2.45
H -0.12 0.03 -2.57